## Calculated geometry and vibrations (gas phase, Å, at the energy minimum)

### O=[N+]([O-])c1nn[nH]c1O[C@@H](O)S(=O)(=O)[C@]12CCCCN[C@H]1NCC2, C11H18N6O6S

42
O=[N+]([O-])c1nn[nH]c1O[C@@H](O)S(=O)(=O)[C@]12CCCCN[C@H]1NCC2 C11H18N6O6S
O -2.4823 3.1600 3.6968
N -1.5970 2.8694 4.4940
O -1.7126 2.8202 5.7051
C -0.3172 2.5616 3.9267
N 0.7716 2.3020 4.6839
N 1.7670 2.0398 3.8968
N 1.3176 2.1438 2.6258
C 0.0111 2.4534 2.5960
O -0.7181 2.6912 1.4939
C -0.5385 1.8866 0.3680
O 0.7872 1.8022 0.0164
S -1.3272 0.2350 0.7442
O -2.7031 0.3769 0.3584
O -0.9791 -0.1237 2.0888
C -0.5480 -0.9440 -0.3883
C 0.8240 -1.3366 0.1753
C 1.7261 -2.1120 -0.7841
C 2.5131 -1.2095 -1.7273
C 1.6810 -0.5469 -2.8064
N 0.6125 0.3210 -2.2715
C -0.6114 -0.3407 -1.8219
N -1.0460 -1.4647 -2.6372
C -2.1093 -2.1023 -1.8572
C -1.4885 -2.1731 -0.4683
H 1.9121 1.9595 1.8358
H -1.1726 2.3358 -0.3971
H 0.8628 1.3306 -0.8610
H 1.3616 -0.4578 0.5284
H 0.6181 -1.9357 1.0619
H 2.4364 -2.6792 -0.1816
H 1.1503 -2.8395 -1.3603
H 3.0283 -0.4427 -1.1423
H 3.2850 -1.7965 -2.2283
H 1.2540 -1.3105 -3.4585
H 2.3215 0.0960 -3.4094
H 0.3498 0.9687 -3.0044
H -1.3777 0.4471 -1.8152
H -1.3832 -1.1481 -3.5385
H -3.0236 -1.5015 -1.8278
H -2.3423 -3.0842 -2.2623
H -2.2357 -2.1831 0.3221
H -0.8777 -3.0685 -0.3697

Harmonic vibrations (cm^-1): 16, 27, 40, 52, 79, 95, 105, 144, 155, 185, 197, 207, 219, 232, 245, 259, 274, 277, 297, 324, 333, 356, 372, 376, 408, 442, 457, 493, 503, 538, 571, 576, 608, 620, 631, 665, 680, 698, 723, 737, 775, 785, 807, 811, 832, 849, 875, 878, 905, 928, 958, 973, 986, 994, 998, 1038, 1050, 1056, 1077, 1082, 1089, 1106, 1131, 1144, 1158, 1172, 1186, 1213, 1220, 1225, 1250, 1253, 1260, 1274, 1302, 1316, 1322, 1326, 1328, 1349, 1355, 1368, 1380, 1389, 1394, 1400, 1410, 1412, 1419, 1430, 1455, 1486, 1487, 1492, 1499, 1502, 1505, 1516, 1530, 1532, 1590, 1662, 2965, 3015, 3027, 3041, 3043, 3056, 3067, 3078, 3079, 3086, 3090, 3100, 3111, 3114, 3133, 3512, 3514, 3654
Zero-point energy: 875.6 kJ/mol
Entropy at 298.15 K (vibrations below 60 cm^-1 counted as 60): 621.0 J/(mol K)
Rotational constants (GHz): 0.480, 0.151, 0.135

### C=CC[C@@H](C=C)C[C@H](C=C)[Si](C)(C)C, C13H24Si

38
C=CC[C@@H](C=C)C[C@H](C=C)[Si](C)(C)C C13H24Si
C 2.1181 -3.6574 3.1087
C 1.5629 -2.4501 3.0242
C 0.4642 -2.0807 2.0793
C 0.8240 -0.9009 1.1652
C 1.9954 -1.2354 0.2939
C 3.1101 -0.5116 0.2043
C -0.3913 -0.5121 0.3121
C -0.1989 0.7805 -0.4914
C -0.0132 1.9588 0.4108
C 0.9335 2.8914 0.2860
Si -1.6341 1.0902 -1.6870
C -3.2184 1.3366 -0.7241
C -1.8107 -0.3894 -2.8186
C -1.2630 2.6084 -2.7071
H 1.7905 -4.4703 2.4733
H 2.9105 -3.8653 3.8127
H 1.9227 -1.6576 3.6732
H 0.1976 -2.9479 1.4683
H -0.4281 -1.8053 2.6496
H 1.0952 -0.0446 1.7907
H 1.8958 -2.1360 -0.3076
H 3.2370 0.3902 0.7896
H 3.9201 -0.8015 -0.4496
H -0.6216 -1.3440 -0.3609
H -1.2569 -0.3994 0.9737
H 0.6964 0.6793 -1.1164
H -0.7352 2.0570 1.2186
H 1.6773 2.8318 -0.4986
H 0.9847 3.7348 0.9595
H -3.4707 0.4510 -0.1387
H -3.1408 2.1825 -0.0395
H -4.0524 1.5336 -1.3999
H -2.5780 -0.2065 -3.5725
H -2.0940 -1.2891 -2.2713
H -0.8750 -0.5956 -3.3415
H -2.0612 2.7961 -3.4270
H -1.1592 3.4917 -2.0767
H -0.3330 2.4867 -3.2650

Harmonic vibrations (cm^-1): 22, 35, 43, 58, 72, 79, 90, 99, 140, 147, 157, 162, 169, 184, 200, 206, 223, 259, 290, 310, 319, 334, 386, 437, 470, 527, 592, 634, 649, 677, 696, 701, 703, 735, 764, 796, 826, 862, 863, 874, 888, 916, 926, 932, 935, 943, 977, 1016, 1020, 1025, 1038, 1061, 1091, 1101, 1112, 1171, 1208, 1240, 1261, 1276, 1286, 1286, 1294, 1310, 1321, 1323, 1329, 1353, 1368, 1373, 1455, 1457, 1458, 1460, 1461, 1463, 1470, 1471, 1477, 1481, 1492, 1677, 1692, 1696, 3004, 3012, 3013, 3025, 3025, 3027, 3027, 3051, 3062, 3106, 3106, 3108, 3109, 3111, 3115, 3118, 3120, 3137, 3139, 3140, 3145, 3231, 3232, 3235
Zero-point energy: 871.9 kJ/mol
Entropy at 298.15 K (vibrations below 60 cm^-1 counted as 60): 607.8 J/(mol K)
Rotational constants (GHz): 0.970, 0.294, 0.271

### O=[N+]([O-])CCCCCCO, C6H13NO3

23
O=[N+]([O-])CCCCCCO C6H13NO3
O 0.7342 -3.5885 -0.8879
N 0.8562 -2.6565 -1.6676
O 0.2092 -2.5073 -2.6928
C 1.8667 -1.6099 -1.3201
C 1.5067 -0.9601 0.0020
C 0.1464 -0.2780 -0.0195
C -0.1544 0.4191 1.2999
C -1.5473 1.0363 1.3660
C -1.8044 2.0762 0.2960
O -0.7922 3.0717 0.3976
H 2.8199 -2.1299 -1.2687
H 1.8573 -0.9071 -2.1466
H 1.5409 -1.7142 0.7882
H 2.2847 -0.2262 0.2212
H 0.1227 0.4452 -0.8380
H -0.6322 -1.0180 -0.2284
H -0.0518 -0.3022 2.1141
H 0.5888 1.1991 1.4710
H -1.6879 1.5028 2.3421
H -2.3064 0.2564 1.2681
H -2.7935 2.5167 0.4445
H -1.7880 1.6166 -0.6963
H -0.9756 3.7580 -0.2446

Harmonic vibrations (cm^-1): 24, 30, 53, 74, 119, 149, 220, 254, 265, 283, 398, 417, 487, 531, 631, 697, 739, 796, 878, 882, 898, 939, 995, 1020, 1055, 1082, 1111, 1128, 1146, 1179, 1224, 1252, 1264, 1303, 1312, 1340, 1348, 1374, 1387, 1399, 1416, 1424, 1458, 1482, 1483, 1488, 1493, 1507, 1536, 1613, 3012, 3021, 3034, 3039, 3051, 3052, 3062, 3084, 3093, 3097, 3107, 3170, 3861
Zero-point energy: 522.0 kJ/mol
Entropy at 298.15 K (vibrations below 60 cm^-1 counted as 60): 449.0 J/(mol K)
Rotational constants (GHz): 2.603, 0.504, 0.492

### NC(=O)/C=C/c1cccc(O)c1, C9H9NO2

21
NC(=O)/C=C/c1cccc(O)c1 C9H9NO2
N -2.6615 -3.3913 -0.5959
C -1.3875 -2.9723 -0.8450
O -0.5857 -3.6639 -1.4447
C -1.0818 -1.6054 -0.3506
C 0.1420 -1.0954 -0.5299
C 0.6137 0.2244 -0.1102
C 1.9626 0.5397 -0.2988
C 2.4535 1.7795 0.0877
C 1.6103 2.7217 0.6614
C 0.2648 2.4108 0.8469
O -0.6157 3.2934 1.4001
C -0.2328 1.1748 0.4659
H -3.2587 -2.8884 0.0312
H -2.8879 -4.3427 -0.8203
H -1.8665 -1.0533 0.1513
H 0.8596 -1.7314 -1.0363
H 2.6211 -0.1911 -0.7469
H 3.4972 2.0180 -0.0577
H 1.9893 3.6902 0.9622
H -0.1524 4.1066 1.6102
H -1.2836 0.9760 0.6194

Harmonic vibrations (cm^-1): 20, 80, 91, 115, 216, 226, 232, 275, 312, 334, 418, 449, 517, 534, 544, 561, 602, 655, 686, 736, 778, 791, 865, 885, 896, 932, 983, 986, 1010, 1016, 1093, 1109, 1179, 1180, 1216, 1246, 1295, 1333, 1347, 1348, 1398, 1510, 1528, 1628, 1635, 1666, 1692, 1761, 3165, 3172, 3172, 3190, 3204, 3207, 3608, 3747, 3847
Zero-point energy: 432.0 kJ/mol
Entropy at 298.15 K (vibrations below 60 cm^-1 counted as 60): 438.4 J/(mol K)
Rotational constants (GHz): 2.270, 0.414, 0.350

### NC(=O)/C=C\c1cccc(O)c1, C9H9NO2

21
NC(=O)/C=C\c1cccc(O)c1 C9H9NO2
N 0.9462 -2.4605 -0.0694
C -0.3719 -2.5872 0.2356
O -0.7686 -3.1892 1.2168
C -1.3208 -1.9949 -0.7563
C -1.3854 -0.7047 -1.1078
C -0.5691 0.3933 -0.5627
C -0.1335 1.4177 -1.4046
C 0.6501 2.4489 -0.8978
C 0.9937 2.4843 0.4462
C 0.5377 1.4762 1.2909
O 0.8800 1.5601 2.6069
C -0.2405 0.4385 0.7949
H 1.6136 -2.7451 0.6252
H 1.2361 -1.8191 -0.7839
H -2.0285 -2.7003 -1.1702
H -2.1164 -0.4222 -1.8565
H -0.4004 1.3991 -2.4523
H 0.9937 3.2352 -1.5548
H 1.5953 3.2822 0.8559
H 0.4989 0.8153 3.0774
H -0.6103 -0.3277 1.4664

Harmonic vibrations (cm^-1): 35, 45, 84, 162, 201, 234, 292, 342, 367, 398, 439, 452, 513, 526, 537, 542, 600, 668, 710, 743, 754, 790, 812, 888, 900, 911, 985, 988, 993, 1015, 1097, 1108, 1170, 1176, 1205, 1227, 1294, 1347, 1356, 1360, 1435, 1487, 1538, 1624, 1643, 1654, 1677, 1754, 3157, 3164, 3184, 3193, 3199, 3214, 3593, 3730, 3838
Zero-point energy: 432.8 kJ/mol
Entropy at 298.15 K (vibrations below 60 cm^-1 counted as 60): 431.5 J/(mol K)
Rotational constants (GHz): 1.554, 0.663, 0.526